**Computed bonds broken and formed (gas phase, 298.15 K, bond dissociation enthalpies in kcal/mol, ±0.6 kcal/mol)**

[SiH3]c1cccc(C=Cc2ccc(Cl)cc2)c1 + Cl → [SiH3]c1cccc(C=Cc2ccc(Cl)cc2Cl)c1 + [H][H]: ΔH 15.9 kcal/mol
  broken: C-H in [SiH3]c1cccc(C=Cc2ccc(Cl)cc2)c1 112.2, Cl-H in Cl 103.0
  formed: C-Cl in [SiH3]c1cccc(C=Cc2ccc(Cl)cc2Cl)c1 95.2, H-H in [H][H] 104.1

ClCc1cccc(-c2ccc(Cl)cc2)c1 + CCl → Cc1cccc(CCl)c1 + Clc1ccc(Cl)cc1: ΔH 2.1 kcal/mol
  broken: C-C in ClCc1cccc(-c2ccc(Cl)cc2)c1 118.9, C-Cl in CCl 83.6
  formed: C-C in Cc1cccc(CCl)c1 103.5, C-Cl in Clc1ccc(Cl)cc1 96.9